**Calculated conformers of C#C/N=C\C=C\CC(=O)O (gas phase, atoms numbered as in the SMILES, hydrogens last, machine-learned potential, ±0.1 kcal/mol)**

conformer,shape,ΔE (kcal/mol)
1,N3-C4-C5-C6 180°; C5-C6-C7-C8 -132°; C6-C7-C8-O9 -14°; C7-C8-O10-H17 179°,0.00
2,N3-C4-C5-C6 -179°; C5-C6-C7-C8 120°; C6-C7-C8-O9 -129°; C7-C8-O10-H17 179°,0.58
3,N3-C4-C5-C6 -179°; C5-C6-C7-C8 3°; C6-C7-C8-O9 26°; C7-C8-O10-H17 -177°,1.77